## Electron affinities of radicals, calculated (isolated molecules, 298.15 K, machine-learned potential, ±0.5 kcal/mol)

| radical | anion | electron affinity (kcal/mol) |
| --- | --- | --- |
| C[C](OS(C)(=O)=O)C(C)=O | CC(=O)[C-](C)OS(C)(=O)=O | 52.8 |
| [CH2]S(=O)(=O)OC(C)CC=C | C=CCC(C)OS([CH2-])(=O)=O | 57.2 |
| [CH2]C(=O)C(C)OS(C)(=O)=O | [CH2-]C(=O)C(C)OS(C)(=O)=O | 60.9 |
| [CH2]S(=O)(=O)OC(C)C(C)=O | [CH2-]S(=O)(=O)OC(C)C(C)=O | 62.7 |